# Electron affinities of radicals (calculated, isolated molecules, 298.15 K, machine-learned potential, ±1.9 kJ/mol)

radical               anion                  electron affinity (kJ/mol)
CC=C=CC[NH]           CC=C=CC[NH-]           93.8
CC=C=C[CH]C#N         CC=C=C[CH-]C#N         165.7
CC=C=C[CH]C(=O)O      CC=C=C[CH-]C(=O)O      174.5
[CH2]C(=O)NC=C=CC     [CH2-]C(=O)NC=C=CC     178.1
CC=C=CC[O]            CC=C=CC[O-]            193.4
CC=C=CCC[O]           CC=C=CCC[O-]           195.6
[CH2]S(=O)(=O)C=C=CC  [CH2-]S(=O)(=O)C=C=CC  225.5
CC=C=C[N]C(C)=O       CC=C=C[N-]C(C)=O       238.2
CC=C=CCC([O])=O       CC=C=CCC(=O)[O-]       340.4